Enthalpies of isomers, computed (isolated molecules, 298.15 K)

C9H12F3NSi (±3 kJ/mol):

isomer: relative enthalpy (kJ/mol)
NCC[SiH2]c1ccc(C(F)(F)F)cc1: 94.7
C[Si](C)(CC(F)(F)F)c1ccncc1: 0.0
C[Si](C)(C)c1cccnc1C(F)(F)F: 13.5

C15H16ClN (±1.1 kJ/mol):

C=C[C@H](CC#N)C[C@H](C=C)c1ccc(Cl)cc1: 2.3
C=C[C@H](CC#N)C[C@@H](C=C)c1ccc(Cl)cc1: 0.0

C15H24N2OS2 (±1.3 kJ/mol):

CC(C)(C)[C@H]1C[C@H]2C[C@@H](O)C[C@H](Sc3ccn[nH]3)[C@@H]2S1: 13.5
CC(C)(C)[C@H]1C[C@H]2C[C@@H](O)C[C@@H](Sc3ccn[nH]3)[C@H]2S1: 23.7
CC(C)(C)[C@H]1C[C@H]2C[C@H](O)C[C@H](Sc3ccn[nH]3)[C@H]2S1: 9.8
CC(C)(C)[C@H]1C[C@H]2C[C@H](O)C[C@@H](Sc3ccn[nH]3)[C@@H]2S1: 0.0